## Computed reaction enthalpies from bond strengths (isolated molecules, 298.15 K, bond dissociation enthalpies in kJ/mol, ±2 kJ/mol)

CC(=O)Oc1nc(S(C)(=O)=O)c[nH]1 + CCl -> C + CC(=O)Oc1nc(S(C)(=O)=O)c(Cl)[nH]1
Broken: H-C in CC(=O)Oc1nc(S(C)(=O)=O)c[nH]1 514.7, C-Cl in CCl 349.7
Formed: H-C in C 438.0, C-Cl in CC(=O)Oc1nc(S(C)(=O)=O)c(Cl)[nH]1 421.1
ΔH = 864.4 - 859.1 = 5.3 kJ/mol

CCc1cc(S(C)(=O)=O)ccn1 + Br -> CCBr + CS(=O)(=O)c1ccncc1
Broken: C-C in CCc1cc(S(C)(=O)=O)ccn1 418.6, Br-H in Br 364.7
Formed: C-Br in CCBr 296.5, C-H in CS(=O)(=O)c1ccncc1 451.5
ΔH = 783.3 - 748.0 = 35.3 kJ/mol